**Calculated reaction enthalpies from bond strengths (gas phase, 298.15 K, bond dissociation enthalpies in kJ/mol, from a machine-learned potential, ±2 kJ/mol)**

CC(C)(C)C1COO1 + ClCl → CC(C)(Cl)C1COO1 + CCl
Broken: C-C in CC(C)(C)C1COO1 361, Cl-Cl in ClCl 242
Formed: C-Cl in CC(C)(Cl)C1COO1 351, C-Cl in CCl 350
ΔH = 603 - 701 = -98 kJ/mol